**Enthalpies of homolysis (computed, gas phase, 298.15 K, ±2 kJ/mol)**

CS(=O)(=O)CN=CCS:

bond: radicals formed | enthalpy of homolysis (kJ/mol)
C-H: [CH2]S(=O)(=O)CN=CCS + [H] | 438
C-H: CS(=O)(=O)CN=[C]CS + [H] | 421
C-H: CS(=O)(=O)[CH]N=CCS + [H] | 390
S-H: CS(=O)(=O)CN=CC[S] + [H] | 368
C-C: [CH]=NCS(C)(=O)=O + [CH2]S | 365
C-H: CS(=O)(=O)CN=C[CH]S + [H] | 352
C-N: [CH2]S(C)(=O)=O + [N]=CCS | 330
C-S: [CH3] + O=[S](=O)CN=CCS | 305
C-S: [CH2]C=NCS(C)(=O)=O + [SH] | 266
C-S: C[S](=O)=O + [CH2]N=CCS | 250

CSCC=NCC#N:

C-C: [CH2]N=CCSC + [C]#N | 442
C-H: CSC[C]=NCC#N + [H] | 415
C-H: [CH2]SCC=NCC#N + [H] | 397
C-C: [CH2]SC + [CH]=NCC#N | 357
C-H: CSCC=N[CH]C#N + [H] | 348
C-H: CS[CH]C=NCC#N + [H] | 343
C-S: [CH3] + N#CCN=CC[S] | 317
C-N: CSCC=[N] + [CH2]C#N | 275
C-S: C[S] + [CH2]C=NCC#N | 266

CSCC=NCC(=O)O:

O-H: CSCC=NCC([O])=O + [H] | 461
C-O: CSCC=NC[C]=O + [OH] | 456
C-H: CSC[C]=NCC(=O)O + [H] | 413
C-H: [CH2]SCC=NCC(=O)O + [H] | 399
C-C: [CH2]SC + [CH]=NCC(=O)O | 357
C-H: CSCC=N[CH]C(=O)O + [H] | 351
C-H: CS[CH]C=NCC(=O)O + [H] | 350
C-C: [CH2]N=CCSC + O=[C]O | 333
C-S: [CH3] + O=C(O)CN=CC[S] | 317
C-N: CSCC=[N] + [CH2]C(=O)O | 295
C-S: C[S] + [CH2]C=NCC(=O)O | 262